**Bonds broken and formed (calculated, isolated molecules, 298.15 K, bond dissociation enthalpies in kcal/mol, from a machine-learned potential, ±0.5 kcal/mol)**

NCc1csc(CO)n1 + hydrogen chloride (Cl) → OCc1nc(CCl)cs1 + ammonia (N); broken C-N in NCc1csc(CO)n1 74.0, Cl-H in hydrogen chloride (Cl) 103.0; formed C-Cl in OCc1nc(CCl)cs1 70.7, N-H in ammonia (N) 107.2; ΔH 177.0 - 177.9 = -0.9 kcal/mol

NCc1csc(Cl)n1 + hydrogen ([H][H]) → Cc1csc(Cl)n1 + ammonia (N); broken C-N in NCc1csc(Cl)n1 74.3, H-H in hydrogen ([H][H]) 104.1; formed C-H in Cc1csc(Cl)n1 90.5, N-H in ammonia (N) 107.2; ΔH 178.4 - 197.7 = -19.3 kcal/mol